# Electron affinities of radicals, calculated (gas phase, 298.15 K, from a machine-learned potential, ±2 kJ/mol)

| radical | anion | electron affinity (kJ/mol) |
| --- | --- | --- |
| [S]C1CCCC(c2ccccc2)C1 | [S-]C1CCCC(c2ccccc2)C1 | 215.7 |